**Calculated conformers of CSCOC(=O)CCF (gas phase, atoms numbered as in the SMILES, hydrogens last, ±0.004 eV)**

conformer  shape                                                                                     energy above the lowest (eV)
1          C1-S2-C3-O4 -90°; S2-C3-O4-C5 89°; C3-O4-C5-O6 0°; O4-C5-C7-C8 178°; C5-C7-C8-F9 179°     0.000
2          C1-S2-C3-O4 -80°; S2-C3-O4-C5 100°; C3-O4-C5-O6 -2°; O4-C5-C7-C8 -43°; C5-C7-C8-F9 -62°   0.016
3          C1-S2-C3-O4 -70°; S2-C3-O4-C5 -178°; C3-O4-C5-O6 0°; O4-C5-C7-C8 143°; C5-C7-C8-F9 -68°   0.017
4          C1-S2-C3-O4 70°; S2-C3-O4-C5 -170°; C3-O4-C5-O6 -3°; O4-C5-C7-C8 -40°; C5-C7-C8-F9 -58°   0.027
5          C1-S2-C3-O4 -70°; S2-C3-O4-C5 -179°; C3-O4-C5-O6 0°; O4-C5-C7-C8 177°; C5-C7-C8-F9 -179°  0.029